Computed isomers of C5H6N2O4 (gas phase, 298.15 K, ±2 kJ/mol)

isomer: ΔH relative to the lowest isomer listed (kJ/mol)
N#C[C@@](O)(CC(N)=O)C(=O)O: 0.0
N#C[C@@](N)(CC(=O)O)C(=O)O: 4.8
NC(=O)CC(=O)/N=C\C(=O)O: 20.6
[N-]=[N+]=CCC(=O)OCC(=O)O: 179.9
N#CCCC(=O)OC[N+](=O)[O-]: 335.4
NC(=O)CC(=O)/C=C/[N+](=O)[O-]: 348.2
NC(=O)/C=C/C(=O)C[N+](=O)[O-]: 350.8
N#CCC(=O)C[C@@H](O)[N+](=O)[O-]: 362.4
CC(=O)NCC(=C=O)[N+](=O)[O-]: 373.5
CC(=O)[C@@](O)(C#N)C[N+](=O)[O-]: 381.9
N#CC[C@@H](O)C(=O)C[N+](=O)[O-]: 387.0
COC(=O)/N=C/C=C/[N+](=O)[O-]: 421.6